Computed bond dissociation enthalpies (isolated molecules, 298.15 K, ±0.6 kcal/mol):

C#Cc1cccc(NCN(C)C)c1:

| bond | radicals formed | bond dissociation enthalpy (kcal/mol) |
| --- | --- | --- |
| C-C | [C]#C + CN(C)CNc1c[c]ccc1 | 139.6 |
| C-H | [C]#Cc1cccc(NCN(C)C)c1 + [H] | 129.8 |
| C-H | C#Cc1[c]ccc(NCN(C)C)c1 + [H] | 114.8 |
| C-H | C#Cc1[c]c(NCN(C)C)ccc1 + [H] | 114.0 |
| C-H | C#Cc1cc[c]c(NCN(C)C)c1 + [H] | 113.1 |
| C-H | C#Cc1c[c]cc(NCN(C)C)c1 + [H] | 112.5 |
| C-N | C#Cc1c[c]ccc1 + CN(C)C[NH] | 101.5 |
| C-H | C#Cc1cccc(NCN([CH2])C)c1 + [H] | 92.3 |
| C-H | C#Cc1cccc(N[CH]N(C)C)c1 + [H] | 90.7 |
| N-H | C#Cc1cccc([N]CN(C)C)c1 + [H] | 89.5 |
| C-N | C#Cc1cccc(NC[N]C)c1 + [CH3] | 79.9 |
| C-N | C#Cc1cccc(N[CH2])c1 + C[N]C | 73.6 |
| C-N | C#Cc1cccc([NH])c1 + [CH2]N(C)C | 68.5 |

C#Cc1cccc(NCO)c1:

| bond | radicals formed | bond dissociation enthalpy (kcal/mol) |
| --- | --- | --- |
| C-C | [C]#C + OCNc1c[c]ccc1 | 139.5 |
| C-H | [C]#Cc1cccc(NCO)c1 + [H] | 130.3 |
| C-H | C#Cc1[c]ccc(NCO)c1 + [H] | 114.9 |
| C-H | C#Cc1[c]c(NCO)ccc1 + [H] | 112.9 |
| C-H | C#Cc1c[c]cc(NCO)c1 + [H] | 112.8 |
| C-H | C#Cc1cc[c]c(NCO)c1 + [H] | 112.1 |
| O-H | C#Cc1cccc(NC[O])c1 + [H] | 106.4 |
| C-N | C#Cc1c[c]ccc1 + [NH]CO | 101.2 |
| C-H | C#Cc1cccc(N[CH]O)c1 + [H] | 93.8 |
| N-H | C#Cc1cccc([N]CO)c1 + [H] | 90.2 |
| C-O | C#Cc1cccc(N[CH2])c1 + [OH] | 89.8 |
| C-N | C#Cc1cccc([NH])c1 + [CH2]O | 75.2 |

C#Cc1cccc(NCOC(C)=O)c1:

| bond | radicals formed | bond dissociation enthalpy (kcal/mol) |
| --- | --- | --- |
| C-C | [C]#C + CC(=O)OCNc1c[c]ccc1 | 139.6 |
| C-H | [C]#Cc1cccc(NCOC(C)=O)c1 + [H] | 130.3 |
| C-H | C#Cc1[c]ccc(NCOC(C)=O)c1 + [H] | 114.9 |
| C-H | C#Cc1[c]c(NCOC(C)=O)ccc1 + [H] | 113.9 |
| C-H | C#Cc1cc[c]c(NCOC(C)=O)c1 + [H] | 112.9 |
| C-H | C#Cc1c[c]cc(NCOC(C)=O)c1 + [H] | 112.8 |
| C-N | C#Cc1c[c]ccc1 + CC(=O)OC[NH] | 104.6 |
| C-O | C#Cc1cccc(NC[O])c1 + C[C]=O | 102.1 |
| C-H | C#Cc1cccc(NCOC([CH2])=O)c1 + [H] | 98.6 |
| C-H | C#Cc1cccc(N[CH]OC(C)=O)c1 + [H] | 97.9 |
| C-C | C#Cc1cccc(NCO[C]=O)c1 + [CH3] | 94.2 |
| N-H | C#Cc1cccc([N]COC(C)=O)c1 + [H] | 93.6 |
| C-O | C#Cc1cccc(N[CH2])c1 + CC([O])=O | 85.4 |
| C-N | C#Cc1cccc([NH])c1 + [CH2]OC(C)=O | 78.8 |

C#Cc1cccc(NCOC)c1:

| bond | radicals formed | bond dissociation enthalpy (kcal/mol) |
| --- | --- | --- |
| C-C | [C]#C + COCNc1c[c]ccc1 | 139.6 |
| C-H | [C]#Cc1cccc(NCOC)c1 + [H] | 130.2 |
| C-H | C#Cc1[c]ccc(NCOC)c1 + [H] | 114.9 |
| C-H | C#Cc1[c]c(NCOC)ccc1 + [H] | 114.3 |
| C-H | C#Cc1cc[c]c(NCOC)c1 + [H] | 113.4 |
| C-H | C#Cc1c[c]cc(NCOC)c1 + [H] | 112.6 |
| C-N | C#Cc1c[c]ccc1 + COC[NH] | 102.0 |
| C-H | C#Cc1cccc(NCO[CH2])c1 + [H] | 96.8 |
| C-H | C#Cc1cccc(N[CH]OC)c1 + [H] | 93.5 |
| N-H | C#Cc1cccc([N]COC)c1 + [H] | 90.8 |
| C-O | C#Cc1cccc(NC[O])c1 + [CH3] | 84.7 |
| C-O | C#Cc1cccc(N[CH2])c1 + C[O] | 81.0 |
| C-N | C#Cc1cccc([NH])c1 + [CH2]OC | 74.8 |

C#Cc1cccc(NCS)c1:

| bond | radicals formed | bond dissociation enthalpy (kcal/mol) |
| --- | --- | --- |
| C-C | [C]#C + SCNc1c[c]ccc1 | 139.7 |
| C-H | [C]#Cc1cccc(NCS)c1 + [H] | 130.5 |
| C-H | C#Cc1[c]ccc(NCS)c1 + [H] | 115.0 |
| C-H | C#Cc1[c]c(NCS)ccc1 + [H] | 113.3 |
| C-H | C#Cc1c[c]cc(NCS)c1 + [H] | 112.8 |
| C-H | C#Cc1cc[c]c(NCS)c1 + [H] | 112.5 |
| C-N | C#Cc1c[c]ccc1 + [NH]CS | 101.2 |
| N-H | C#Cc1cccc([N]CS)c1 + [H] | 90.3 |
| C-H | C#Cc1cccc(N[CH]S)c1 + [H] | 89.3 |
| S-H | C#Cc1cccc(NC[S])c1 + [H] | 88.0 |
| C-N | C#Cc1cccc([NH])c1 + [CH2]S | 68.8 |
| C-S | C#Cc1cccc(N[CH2])c1 + [SH] | 67.1 |

C#Cc1cccc(NCSC)c1:

| bond | radicals formed | bond dissociation enthalpy (kcal/mol) |
| --- | --- | --- |
| C-C | [C]#C + CSCNc1c[c]ccc1 | 139.7 |
| C-H | [C]#Cc1cccc(NCSC)c1 + [H] | 130.2 |
| C-H | C#Cc1[c]ccc(NCSC)c1 + [H] | 114.9 |
| C-H | C#Cc1[c]c(NCSC)ccc1 + [H] | 113.7 |
| C-H | C#Cc1c[c]cc(NCSC)c1 + [H] | 112.8 |
| C-H | C#Cc1cc[c]c(NCSC)c1 + [H] | 112.6 |
| C-N | C#Cc1c[c]ccc1 + CSC[NH] | 100.6 |
| C-H | C#Cc1cccc(NCS[CH2])c1 + [H] | 93.8 |
| N-H | C#Cc1cccc([N]CSC)c1 + [H] | 89.3 |
| C-H | C#Cc1cccc(N[CH]SC)c1 + [H] | 88.1 |
| C-S | C#Cc1cccc(NC[S])c1 + [CH3] | 73.8 |
| C-N | C#Cc1cccc([NH])c1 + [CH2]SC | 66.7 |
| C-S | C#Cc1cccc(N[CH2])c1 + C[S] | 64.7 |

C#Cc1cccc(NC[N+](=O)[O-])c1:

| bond | radicals formed | bond dissociation enthalpy (kcal/mol) |
| --- | --- | --- |
| C-C | [C]#C + O=[N+]([O-])CNc1c[c]ccc1 | 139.6 |
| C-H | [C]#Cc1cccc(NC[N+](=O)[O-])c1 + [H] | 131.2 |
| C-H | C#Cc1[c]ccc(NC[N+](=O)[O-])c1 + [H] | 115.1 |
| C-H | C#Cc1[c]c(NC[N+](=O)[O-])ccc1 + [H] | 113.8 |
| C-H | C#Cc1c[c]cc(NC[N+](=O)[O-])c1 + [H] | 113.2 |
| C-H | C#Cc1cc[c]c(NC[N+](=O)[O-])c1 + [H] | 112.8 |
| C-N | C#Cc1c[c]ccc1 + [NH]C[N+](=O)[O-] | 101.7 |
| N-H | C#Cc1cccc([N]C[N+](=O)[O-])c1 + [H] | 93.3 |
| C-H | C#Cc1cccc(N[CH][N+](=O)[O-])c1 + [H] | 83.2 |
| C-N | C#Cc1cccc([NH])c1 + [CH2][N+](=O)[O-] | 76.3 |
| C-N | C#Cc1cccc(N[CH2])c1 + O=[N+][O-] | 54.6 |

C=CCNc1cccc(-c2ccccc2)c1:

| bond | radicals formed | bond dissociation enthalpy (kcal/mol) |
| --- | --- | --- |
| C-C | C=CCNc1c[c]ccc1 + [c]1ccccc1 | 118.1 |
| C-H | C=CCNc1cc[c]c(-c2ccccc2)c1 + [H] | 113.6 |
| C-H | C=CCNc1[c]ccc(-c2ccccc2)c1 + [H] | 113.1 |
| C-H | C=CCNc1cccc(-c2cc[c]cc2)c1 + [H] | 112.8 |
| C-H | C=CCNc1[c]c(-c2ccccc2)ccc1 + [H] | 112.5 |
| C-H | C=CCNc1cccc(-c2[c]cccc2)c1 + [H] | 112.5 |
| C-H | C=CCNc1cccc(-c2c[c]ccc2)c1 + [H] | 112.4 |
| C-H | C=CCNc1c[c]cc(-c2ccccc2)c1 + [H] | 112.4 |
| C-H | [CH]=CCNc1cccc(-c2ccccc2)c1 + [H] | 111.5 |
| C-H | C=[C]CNc1cccc(-c2ccccc2)c1 + [H] | 108.0 |
| C-N | C=CC[NH] + [c]1cccc(-c2ccccc2)c1 | 101.3 |
| C-C | [CH]=C + [CH2]Nc1cccc(-c2ccccc2)c1 | 91.7 |
| N-H | C=CC[N]c1cccc(-c2ccccc2)c1 + [H] | 89.3 |
| C-H | C=C[CH]Nc1cccc(-c2ccccc2)c1 + [H] | 77.4 |
| C-N | [CH2]C=C + [NH]c1cccc(-c2ccccc2)c1 | 58.9 |